## Bonds broken and formed, calculated (isolated molecules, 298.15 K, bond dissociation enthalpies in kcal/mol, ±0.5 kcal/mol)

CC(C)C(CO)CO + [H][H] → CC(C)CCO + CO
Broken: C-C in CC(C)C(CO)CO 86.2, H-H in [H][H] 104.1
Formed: C-H in CC(C)CCO 99.3, C-H in CO 96.0
ΔH = 190.3 - 195.3 = -5.0 kcal/mol

CP(C)C(CO)CO + Cl → CP(CCl)C(CO)CO + [H][H]
Broken: C-H in CP(C)C(CO)CO 97.4, Cl-H in Cl 103.0
Formed: C-Cl in CP(CCl)C(CO)CO 78.6, H-H in [H][H] 104.1
ΔH = 200.4 - 182.7 = 17.7 kcal/mol

NC(=O)C(CO)CO + CCl → CC(CO)C(N)=O + OCCl
Broken: C-C in NC(=O)C(CO)CO 84.0, C-Cl in CCl 83.6
Formed: C-C in CC(CO)C(N)=O 85.0, C-Cl in OCCl 83.2
ΔH = 167.6 - 168.2 = -0.6 kcal/mol